## Reaction energies, calculated (gas phase, 298.15 K, machine-learned potential, ±0.5 kcal/mol)

reaction	type	reaction enthalpy (kcal/mol)
O=NOCC1CCC1 + hydrogen, [H][H] = CCC(C)CON=O	opening of the four-membered ring with hydrogen	-35.2
O=NOCC1CCC1 + hydrogen, [H][H] = CCCCCON=O	opening of the four-membered ring with hydrogen	-33.9
O=NOCC1CCC1 + methane, C = methylcyclobutane, CC1CCC1 + methyl nitrite, CON=O	exchange of groups with methane	6.0
O=NOCC1CCC1 + chlorine, ClCl = O=NOCC1(Cl)CCC1 + hydrogen chloride, Cl	chlorination of a saturated carbon	-31.4
Fc1cnccn1 + chlorine, ClCl = Fc1nccnc1Cl + hydrogen chloride, Cl	chlorination of the aromatic ring	-27.9
Fc1cnccn1 + chlorine, ClCl = Fc1cnc(Cl)cn1 + hydrogen chloride, Cl	chlorination of the aromatic ring	-28.5
Fc1cnccn1 + nitric acid, O[N+](=O)[O-] = O=[N+]([O-])c1cncc(F)n1 + water, O	nitration of the aromatic ring with nitric acid	-24.6
Fc1cnccn1 + nitric acid, O[N+](=O)[O-] = O=[N+]([O-])c1cnc(F)cn1 + water, O	nitration of the aromatic ring with nitric acid	-25.1
CCC#CCF + methane, C = CC#CCC + fluoromethane, CF	exchange of groups with methane	1.6
CCC#CCF + chlorine, ClCl = FCC#CCCCl + hydrogen chloride, Cl	chlorination of a saturated carbon	-27.8
CCC#CCF + hydrogen, [H][H] = CCC=CCF	hydrogenation of the C#C bond to C=C	-41.4
CCC#CCF + chlorine, ClCl = CCC#CC(F)Cl + hydrogen chloride, Cl	chlorination of a saturated carbon	-28.1
C#CC(Cl)Cl + chlorine, ClCl = C#CC(Cl)(Cl)Cl + hydrogen chloride, Cl	chlorination of a saturated carbon	-21.1
C#CC(Cl)Cl + water, O = C#CC(O)Cl + hydrogen chloride, Cl	exchange of chlorine for hydroxyl	-2.1
C#CC(Cl)Cl + hydrogen, [H][H] = C=CC(Cl)Cl	hydrogenation of the C#C bond to C=C	-46.8
C#CC(Cl)Cl + methane, C = propyne, C#CC + dichloromethane, ClCCl	exchange of groups with methane	-2.4
S=C(S)CCl + chlorine, ClCl = S=C(S)C(Cl)Cl + hydrogen chloride, Cl	chlorination of a saturated carbon	-24.8
S=C(S)CCl + methane, C = chloroethane, CCCl + S=CS	exchange of groups with methane	3.4
S=C(S)CCl + methane, C = CC(=S)S + chloromethane, CCl	exchange of groups with methane	0.7
S=C(S)CCl + water, O = OCC(=S)S + hydrogen chloride, Cl	exchange of chlorine for hydroxyl	3.5
CC(C(=O)O)N(C)C + chlorine, ClCl = CC(C(=O)O)N(C)CCl + hydrogen chloride, Cl	chlorination of a saturated carbon	-31.6
CC(C(=O)O)N(C)C + methanol, CO = COC(=O)C(C)N(C)C + water, O	esterification with methanol	-3.5
CC(C(=O)O)N(C)C = CCN(C)C + carbon dioxide, O=C=O	loss of carbon dioxide	-5.8
CC(C(=O)O)N(C)C + chlorine, ClCl = CN(C)C(C)(Cl)C(=O)O + hydrogen chloride, Cl	chlorination of a saturated carbon	-30.3